Molecules in contact, calculated (gas phase, best geometry found, against the relaxed molecules far apart, from a machine-learned potential, ±0.004 eV)

pair,energy gained on contact (eV)
NCCC=O with benzene (c1ccccc1),0.096
2-pyridone (O=c1cccc[nH]1) with butane (CCCC),0.147
furan (c1ccoc1) with toluene (Cc1ccccc1),0.147
C=CC(F)F with dimethylamine (CNC),0.180
C[C@@H](F)CCl with methyl formate (COC=O),0.183
C#C/C=C/CCl with dimethyl sulfide (CSC),0.210
COC[C@@H](F)Cl with hydrogen fluoride (F),0.403
ethanol (CCO) with 2-pyridone (O=c1cccc[nH]1),0.534